Bond lengths and angles, calculated (gas phase, atoms numbered as in the SMILES, hydrogens last)

**C[Si](C)(C)N1CCC[C@H]2[C@H](S(C)(=O)=O)NC[C@@]21Cl**

bond,length (Å)
C1-Si2,1.864
Si2-C3,1.863
Si2-C4,1.865
Si2-N5,1.763
N5-C6,1.478
C6-C7,1.525
C7-C8,1.529
C8-C9,1.510
C9-C10,1.530
C10-S11,1.798
S11-C12,1.764
S11=O13,1.437
S11=O14,1.436
C10-N15,1.467
N15-C16,1.468
C16-C17,1.525
C17-Cl18,1.930
C17-N5,1.394
C17-C9,1.525
C1-H19,1.090
C1-H20,1.092
C1-H21,1.090
C3-H22,1.090
C3-H23,1.092
C3-H24,1.091
C4-H25,1.092
C4-H26,1.090
C4-H27,1.089
C6-H28,1.096
C6-H29,1.086
C7-H30,1.092
C7-H31,1.091
C8-H32,1.091
C8-H33,1.089
C9-H34,1.097
C10-H35,1.090
C12-H36,1.085
C12-H37,1.087
C12-H38,1.087
N15-H39,1.010
C16-H40,1.086
C16-H41,1.091

angle,value (degrees)
C1-Si2-C3,109.5
C1-Si2-C4,109.5
C1-Si2-N5,111.9
C3-Si2-C4,108.3
C3-Si2-N5,107.5
C4-Si2-N5,110.2
Si2-N5-C6,118.9
Si2-N5-C17,122.1
C6-N5-C17,112.0
N5-C6-C7,113.3
C6-C7-C8,112.3
C7-C8-C9,106.1
C8-C9-C10,121.4
C8-C9-C17,113.3

**C[Si](C)(C)N1CCC[C@H]2[C@@H](S(C)(=O)=O)NC[C@@]21Cl**

bond,length (Å)
C1-Si2,1.867
Si2-C3,1.864
Si2-C4,1.864
Si2-N5,1.762
N5-C6,1.479
C6-C7,1.527
C7-C8,1.530
C8-C9,1.512
C9-C10,1.536
C10-S11,1.802
S11-C12,1.760
S11=O13,1.437
S11=O14,1.438
C10-N15,1.453
N15-C16,1.462
C16-C17,1.522
C17-Cl18,1.883
C17-N5,1.410
C17-C9,1.533
C1-H19,1.091
C1-H20,1.092
C1-H21,1.089
C3-H22,1.092
C3-H23,1.090
C3-H24,1.091
C4-H25,1.090
C4-H26,1.090
C4-H27,1.092
C6-H28,1.086
C6-H29,1.096
C7-H30,1.091
C7-H31,1.093
C8-H32,1.088
C8-H33,1.090
C9-H34,1.096
C10-H35,1.098
C12-H36,1.084
C12-H37,1.085
C12-H38,1.088
N15-H39,1.008
C16-H40,1.096
C16-H41,1.088

angle,value (degrees)
C1-Si2-C3,108.1
C1-Si2-C4,109.1
C1-Si2-N5,110.4
C3-Si2-C4,109.4
C3-Si2-N5,107.3
C4-Si2-N5,112.4
Si2-N5-C6,118.0
Si2-N5-C17,122.4
C6-N5-C17,111.1
N5-C6-C7,113.5
C6-C7-C8,112.9
C7-C8-C9,105.6
C8-C9-C10,124.7
C8-C9-C17,112.6

**C[Si](C)(C)N1CCCCC[C@H]1O[C@@H](CN[C@H]1CS1)c1ccoc1**

bond,length (Å)
C1-Si2,1.866
Si2-C3,1.868
Si2-C4,1.866
Si2-N5,1.739
N5-C6,1.462
C6-C7,1.552
C7-C8,1.524
C8-C9,1.532
C9-C10,1.528
C10-C11,1.520
C11-O12,1.453
O12-C13,1.422
C13-C14,1.532
C14-N15,1.451
N15-C16,1.403
C16-C17,1.466
C17-S18,1.824
C13-C19,1.494
C19:C20,1.437
C20:C21,1.353
C21:O22,1.361
O22:C23,1.358
C11-N5,1.428
S18-C16,1.896
C23:C19,1.356
C1-H24,1.092
C1-H25,1.091
C1-H26,1.092
C3-H27,1.091
C3-H28,1.091
C3-H29,1.092
C4-H30,1.092
C4-H31,1.091
C4-H32,1.091
C6-H33,1.093
C6-H34,1.091
C7-H35,1.093
C7-H36,1.091
C8-H37,1.091
C8-H38,1.089
C9-H39,1.092
C9-H40,1.092
C10-H41,1.090
C10-H42,1.092
C11-H43,1.096
C13-H44,1.096
C14-H45,1.096
C14-H46,1.091
N15-H47,1.013
C16-H48,1.080
C17-H49,1.081
C17-H50,1.081
C20-H51,1.075
C21-H52,1.074
C23-H53,1.075

angle,value (degrees)
C1-Si2-C3,109.2
C1-Si2-C4,109.4
C1-Si2-N5,112.4
C3-Si2-C4,109.9
C3-Si2-N5,107.8
C4-Si2-N5,108.1
Si2-N5-C6,118.1
Si2-N5-C11,119.5
C6-N5-C11,116.2
N5-C6-C7,114.0
C6-C7-C8,113.2
C7-C8-C9,113.2
C8-C9-C10,114.8
C9-C10-C11,114.4

**C[Si](C)(C)N1CCCS1**

bond,length (Å)
C1-Si2,1.870
Si2-C3,1.858
Si2-C4,1.865
Si2-N5,1.749
N5-C6,1.458
C6-C7,1.540
C7-C8,1.542
C8-S9,1.829
S9-N5,1.710
C1-H10,1.091
C1-H11,1.092
C1-H12,1.091
C3-H13,1.090
C3-H14,1.091
C3-H15,1.090
C4-H16,1.091
C4-H17,1.090
C4-H18,1.091
C6-H19,1.092
C6-H20,1.090
C7-H21,1.089
C7-H22,1.089
C8-H23,1.088
C8-H24,1.087

angle,value (degrees)
C1-Si2-C3,109.5
C1-Si2-C4,109.7
C1-Si2-N5,112.5
C3-Si2-C4,111.0
C3-Si2-N5,107.4
C4-Si2-N5,106.8
Si2-N5-C6,123.0
Si2-N5-S9,116.1
C6-N5-S9,105.1
N5-C6-C7,107.4
C6-C7-C8,107.9
C7-C8-S9,105.3
C8-S9-N5,93.6

**C[Si](C)(C)N1CCc2cnoc2C1**

bond,length (Å)
C1-Si2,1.871
Si2-C3,1.864
Si2-C4,1.865
Si2-N5,1.732
N5-C6,1.460
C6-C7,1.532
C7-C8,1.493
C8:C9,1.421
C9:N10,1.309
N10:O11,1.401
O11:C12,1.339
C12-C13,1.487
C13-N5,1.457
C12:C8,1.352
C1-H14,1.092
C1-H15,1.091
C1-H16,1.091
C3-H17,1.091
C3-H18,1.091
C3-H19,1.090
C4-H20,1.090
C4-H21,1.090
C4-H22,1.091
C6-H23,1.099
C6-H24,1.089
C7-H25,1.091
C7-H26,1.092
C9-H27,1.078
C13-H28,1.090
C13-H29,1.100

angle,value (degrees)
C1-Si2-C3,109.3
C1-Si2-C4,108.8
C1-Si2-N5,112.1
C3-Si2-C4,110.2
C3-Si2-N5,108.0
C4-Si2-N5,108.4
Si2-N5-C6,120.3
Si2-N5-C13,121.0
C6-N5-C13,112.8
N5-C6-C7,111.5
C6-C7-C8,107.4
C7-C8-C9,135.4
C7-C8-C12,121.8
C9-C8-C12,102.7